**Geometry of O=[N+]([O-])C(O)(O)Cc1ccc(Cl)cc1, C8H8ClNO4 (computed, isolated molecules, Å, at the energy minimum)**

Rotational constants (GHz): 1.427, 0.316, 0.301

22
C8H8ClNO4
O 1.491 -0.241 -1.973
H -0.308 1.264 1.868
H 0.077 2.261 -0.304
H 1.866 -0.936 -1.408
H -0.505 1.476 -1.775
C 0.008 1.310 -0.828
H 2.759 1.593 -2.354
H -1.261 -0.941 -1.672
H -2.393 -2.661 -0.294
C 1.419 0.894 -1.211
C -1.398 -0.554 2.169
O 2.046 1.950 -1.814
O 2.287 1.479 0.929
O 2.609 -0.564 0.273
Cl -2.761 -2.857 2.510
N 2.185 0.577 0.129
C -0.765 0.407 1.389
C -1.975 -1.652 1.548
C -1.298 -0.831 -0.597
H -1.444 -0.455 3.243
C -0.706 0.281 0.003
C -1.933 -1.800 0.168